Bond dissociation enthalpy by substituent, calculated (isolated molecules, 298.15 K, machine-learned potential, ±1.9 kJ/mol)

| substituent | molecule | product | bond dissociation enthalpy (kJ/mol) |
| --- | --- | --- | --- |
| H | CC(C)CC#N | [CH3] + C[CH]CC#N | 377 |
| methoxycarbonyl | COC(=O)CC(C)CC#N | [CH2]C(=O)OC + C[CH]CC#N | 365 |
| nitro | CC(CC#N)C[N+](=O)[O-] | C[CH]CC#N + [CH2][N+](=O)[O-] | 375 |
| benzyl | CC(CC#N)CCc1ccccc1 | C[CH]CC#N + [CH2]Cc1ccccc1 | 379 |
| formyl | CC(CC#N)CC=O | C[CH]CC#N + [CH2]C=O | 350 |
| phenyl | CC(CC#N)Cc1ccccc1 | C[CH]CC#N + [CH2]c1ccccc1 | 331 |
| methoxy | COCC(C)CC#N | [CH2]OC + C[CH]CC#N | 368 |
| carbamoyl | CC(CC#N)CC(N)=O | C[CH]CC#N + [CH2]C(N)=O | 369 |
| acetamido | CC(=O)NCC(C)CC#N | [CH2]NC(C)=O + C[CH]CC#N | 355 |
| aminomethyl | CC(CC#N)CCN | C[CH]CC#N + [CH2]CN | 377 |
| vinyl | C=CCC(C)CC#N | [CH2]C=C + C[CH]CC#N | 318 |
| trifluoromethyl | CC(CC#N)CC(F)(F)F | C[CH]CC#N + [CH2]C(F)(F)F | 385 |
| methylsulfonyl | CC(CC#N)CS(C)(=O)=O | C[CH]CC#N + [CH2]S(C)(=O)=O | 389 |
| acetyl | CC(=O)CC(C)CC#N | [CH2]C(C)=O + C[CH]CC#N | 358 |
| hydroxy | CC(CO)CC#N | C[CH]CC#N + [CH2]O | 367 |
| dimethylamino | CC(CC#N)CN(C)C | C[CH]CC#N + [CH2]N(C)C | 345 |
| hydroxymethyl | CC(CC#N)CCO | C[CH]CC#N + [CH2]CO | 378 |
| fluoro | CC(CF)CC#N | C[CH]CC#N + [CH2]F | 386 |
| chloro | CC(CCl)CC#N | C[CH]CC#N + [CH2]Cl | 373 |
| ethyl | CCCC(C)CC#N | [CH2]CC + C[CH]CC#N | 374 |
| ethynyl | C#CCC(C)CC#N | C#C[CH2] + C[CH]CC#N | 333 |
| carboxy | CC(CC#N)CC(=O)O | C[CH]CC#N + [CH2]C(=O)O | 364 |
| methyl | CCC(C)CC#N | [CH2]C + C[CH]CC#N | 372 |
| bromo | CC(CBr)CC#N | C[CH]CC#N + [CH2]Br | 377 |
| mercapto | CC(CS)CC#N | C[CH]CC#N + [CH2]S | 352 |
| amino | CC(CN)CC#N | C[CH]CC#N + [CH2]N | 350 |
| isopropyl | CC(C)CC(C)CC#N | [CH2]C(C)C + C[CH]CC#N | 374 |
| cyclopropyl | CC(CC#N)CC1CC1 | C[CH]CC#N + [CH2]C1CC1 | 364 |
| acetoxy | CC(=O)OCC(C)CC#N | [CH2]OC(C)=O + C[CH]CC#N | 376 |
| cyano | CC(CC#N)CC#N | C[CH]CC#N + [CH2]C#N | 348 |
| tert-butyl | CC(CC#N)CC(C)(C)C | C[CH]CC#N + [CH2]C(C)(C)C | 367 |
| methylthio | CSCC(C)CC#N | [CH2]SC + C[CH]CC#N | 345 |

| substituent | molecule | product | bond dissociation enthalpy (kJ/mol) |
| --- | --- | --- | --- |
| H | 3-methoxycarbonylpyridine (COC(=O)c1cccnc1) | COC(=O)c1c[c]cnc1 + [H] | 475 |
| chloro | COC(=O)c1cccnc1Cl | COC(=O)c1c[c]cnc1Cl + [H] | 479 |
| acetoxy | COC(=O)c1cccnc1OC(C)=O | COC(=O)c1c[c]cnc1OC(C)=O + [H] | 479 |
| nitro | COC(=O)c1cccnc1[N+](=O)[O-] | COC(=O)c1c[c]cnc1[N+](=O)[O-] + [H] | 480 |
| mercapto | COC(=O)c1cccnc1S | COC(=O)c1c[c]cnc1S + [H] | 478 |
| carboxy | COC(=O)c1cccnc1C(=O)O | COC(=O)c1c[c]cnc1C(=O)O + [H] | 479 |
| tert-butyl | COC(=O)c1cccnc1C(C)(C)C | COC(=O)c1c[c]cnc1C(C)(C)C + [H] | 476 |
| aminomethyl | COC(=O)c1cccnc1CN | COC(=O)c1c[c]cnc1CN + [H] | 476 |
| hydroxy | COC(=O)c1cccnc1O | COC(=O)c1c[c]cnc1O + [H] | 481 |
| methoxy | COC(=O)c1cccnc1OC | COC(=O)c1c[c]cnc1OC + [H] | 481 |
| cyano | COC(=O)c1cccnc1C#N | COC(=O)c1c[c]cnc1C#N + [H] | 478 |
| amino | COC(=O)c1cccnc1N | COC(=O)c1c[c]cnc1N + [H] | 481 |
| formyl | COC(=O)c1cccnc1C=O | COC(=O)c1c[c]cnc1C=O + [H] | 476 |
| methoxycarbonyl | COC(=O)c1cccnc1C(=O)OC | COC(=O)c1c[c]cnc1C(=O)OC + [H] | 476 |
| benzyl | COC(=O)c1cccnc1Cc1ccccc1 | COC(=O)c1c[c]cnc1Cc1ccccc1 + [H] | 476 |
| carbamoyl | COC(=O)c1cccnc1C(N)=O | COC(=O)c1c[c]cnc1C(N)=O + [H] | 477 |
| acetamido | COC(=O)c1cccnc1NC(C)=O | COC(=O)c1c[c]cnc1NC(C)=O + [H] | 481 |
| fluoro | COC(=O)c1cccnc1F | COC(=O)c1c[c]cnc1F + [H] | 481 |
| dimethylamino | COC(=O)c1cccnc1N(C)C | COC(=O)c1c[c]cnc1N(C)C + [H] | 480 |
| bromo | COC(=O)c1cccnc1Br | COC(=O)c1c[c]cnc1Br + [H] | 479 |
| cyclopropyl | COC(=O)c1cccnc1C1CC1 | COC(=O)c1c[c]cnc1C1CC1 + [H] | 477 |
| acetyl | COC(=O)c1cccnc1C(C)=O | COC(=O)c1c[c]cnc1C(C)=O + [H] | 476 |
| hydroxymethyl | COC(=O)c1cccnc1CO | COC(=O)c1c[c]cnc1CO + [H] | 478 |
| phenyl | COC(=O)c1cccnc1-c1ccccc1 | COC(=O)c1c[c]cnc1-c1ccccc1 + [H] | 477 |
| ethynyl | C#Cc1ncccc1C(=O)OC | C#Cc1nc[c]cc1C(=O)OC + [H] | 477 |
| methylthio | COC(=O)c1cccnc1SC | COC(=O)c1c[c]cnc1SC + [H] | 478 |
| ethyl | CCc1ncccc1C(=O)OC | CCc1nc[c]cc1C(=O)OC + [H] | 476 |
| trifluoromethyl | COC(=O)c1cccnc1C(F)(F)F | COC(=O)c1c[c]cnc1C(F)(F)F + [H] | 478 |
| methylsulfonyl | COC(=O)c1cccnc1S(C)(=O)=O | COC(=O)c1c[c]cnc1S(C)(=O)=O + [H] | 478 |
| methyl | COC(=O)c1cccnc1C | COC(=O)c1c[c]cnc1C + [H] | 476 |
| isopropyl | COC(=O)c1cccnc1C(C)C | COC(=O)c1c[c]cnc1C(C)C + [H] | 476 |
| vinyl | C=Cc1ncccc1C(=O)OC | C=Cc1nc[c]cc1C(=O)OC + [H] | 476 |